Conformers of O=C(NCCO)c1ncno1 (computed, gas phase, atoms numbered as in the SMILES, hydrogens last, from a machine-learned potential, ±0.004 eV):

conformer: shape, energy above the lowest (eV)
- 1: O1-C2-N3-C4 6°; C2-N3-C4-C5 -66°; N3-C4-C5-O6 85°; C4-C5-O6-H17 -46°; O1-C2-C7-N8 180°; hydrogen bond O6-H···O1 1.90 Å, 0.000
- 2: O1-C2-N3-C4 2°; C2-N3-C4-C5 120°; N3-C4-C5-O6 60°; C4-C5-O6-H17 -174°; O1-C2-C7-N8 -179°, 0.010
- 3: O1-C2-N3-C4 -5°; C2-N3-C4-C5 -95°; N3-C4-C5-O6 -63°; C4-C5-O6-H17 172°; O1-C2-C7-N8 178°, 0.012
- 4: O1-C2-N3-C4 0°; C2-N3-C4-C5 -144°; N3-C4-C5-O6 -56°; C4-C5-O6-H17 -75°; O1-C2-C7-N8 -179°, 0.036
- 5: O1-C2-N3-C4 0°; C2-N3-C4-C5 -82°; N3-C4-C5-O6 179°; C4-C5-O6-H17 -76°; O1-C2-C7-N8 -179°, 0.068